# Bond dissociation enthalpy by substituent (computed, gas phase, 298.15 K, machine-learned potential, ±3 kJ/mol)

substituent: molecule | product | bond dissociation enthalpy (kJ/mol)
methoxycarbonyl: COC(=O)C(O)(Cc1ccco1)OC | COC(=O)[C](O)Cc1ccco1 + C[O] | 321
trimethylsilyl: COC(O)(Cc1ccco1)[Si](C)(C)C | C[O] + C[Si](C)(C)[C](O)Cc1ccco1 | 342
H: COC(O)Cc1ccco1 | C[O] + O[CH]Cc1ccco1 | 379
aminomethyl: COC(O)(CN)Cc1ccco1 | C[O] + NC[C](O)Cc1ccco1 | 379
hydroxymethyl: COC(O)(CO)Cc1ccco1 | C[O] + OC[C](O)Cc1ccco1 | 379
chloro: COC(O)(Cl)Cc1ccco1 | C[O] + O[C](Cl)Cc1ccco1 | 387

ethyl: CCc1cccc(NCCc2ccccc2)c1 | CCc1cc[c]c(NCCc2ccccc2)c1 + [H] | 470
isopropyl: CC(C)c1cccc(NCCc2ccccc2)c1 | CC(C)c1cc[c]c(NCCc2ccccc2)c1 + [H] | 471
chloro: Clc1cccc(NCCc2ccccc2)c1 | Clc1cc[c]c(NCCc2ccccc2)c1 + [H] | 473
nitro: O=[N+]([O-])c1cccc(NCCc2ccccc2)c1 | O=[N+]([O-])c1cc[c]c(NCCc2ccccc2)c1 + [H] | 473
methylthio: CSc1cccc(NCCc2ccccc2)c1 | CSc1cc[c]c(NCCc2ccccc2)c1 + [H] | 473
dimethylamino: CN(C)c1cccc(NCCc2ccccc2)c1 | CN(C)c1cc[c]c(NCCc2ccccc2)c1 + [H] | 474
fluoro: Fc1cccc(NCCc2ccccc2)c1 | Fc1cc[c]c(NCCc2ccccc2)c1 + [H] | 474
methoxy: COc1cccc(NCCc2ccccc2)c1 | COc1cc[c]c(NCCc2ccccc2)c1 + [H] | 475